Computed isomers (gas phase, 298.15 K):

**C6H7N3 (±0.4 kcal/mol)**

isomer: ΔH relative to the lowest isomer listed (kcal/mol)
C=CNc1ccncn1: 0.0
C=Cc1nnncc1C: 42.8
C#Cn1cnc(CC)n1: 44.7

**C11H14 (±0.5 kcal/mol)**

C#C[C@@H]1C=CCC[C@H]1C(=C)C: 0.0
CC#C[C@@H]1C=C(C2CCC2)C1: 27.7
C#CC[C@@H]1C=C(C2CCC2)C1: 30.6

**C6H10F3NO2S (±0.2 kcal/mol)**

CN(/C=C/OC(F)(F)F)C[S@@](C)=O: 0.0
CN(/C=C\OC(F)(F)F)C[S@@](C)=O: 0.3

**C4H6BrNO3 (±0.19 kcal/mol)**

O=[N+]([O-])[C@@H]1CO[C@@H](Br)C1: 0.0
O=[N+]([O-])[C@@H]1CO[C@H](Br)C1: 0.7